Vibrations, computed (isolated molecules, harmonic)

C=C[C@H](CC#N)OC/C=C/O, C8H11NO2

Harmonic vibrations (cm^-1): 30, 60, 62, 75, 96, 146, 180, 239, 278, 305, 341, 361, 378, 401, 461, 502, 582, 598, 700, 818, 870, 936, 951, 958, 969, 977, 1019, 1050, 1096, 1127, 1132, 1163, 1169, 1245, 1255, 1289, 1300, 1315, 1341, 1353, 1378, 1397, 1440, 1467, 1467, 1519, 1694, 1730, 2301, 2992, 2998, 3043, 3070, 3122, 3143, 3155, 3161, 3203, 3239, 3823
Zero-point energy: 112.2 kcal/mol
Entropy at 298.15 K (vibrations below 60 cm^-1 counted as 60): 466.9 J/(mol K)
Rotational constants (GHz): 1.354, 0.555, 0.415

C=C[C@H](CC#N)OC/C=C/OC(C)=O, C10H13NO3

Harmonic vibrations (cm^-1): 20, 30, 32, 65, 82, 99, 109, 120, 130, 149, 234, 267, 287, 327, 336, 356, 372, 420, 500, 519, 559, 597, 626, 655, 685, 818, 845, 917, 940, 956, 961, 976, 994, 1016, 1020, 1032, 1065, 1072, 1109, 1131, 1164, 1166, 1217, 1256, 1282, 1302, 1315, 1318, 1345, 1373, 1390, 1412, 1414, 1447, 1477, 1480, 1487, 1506, 1693, 1726, 1824, 2300, 3010, 3036, 3068, 3073, 3106, 3127, 3142, 3154, 3168, 3184, 3186, 3215, 3250
Zero-point energy: 135.9 kcal/mol
Entropy at 298.15 K (vibrations below 60 cm^-1 counted as 60): 533.0 J/(mol K)
Rotational constants (GHz): 0.978, 0.291, 0.261

C=C[C@H](CC#N)OC/C=C\OC(C)=O, C10H13NO3

Harmonic vibrations (cm^-1): 6, 18, 37, 61, 82, 84, 99, 114, 132, 177, 238, 273, 295, 326, 351, 370, 400, 410, 463, 555, 598, 607, 645, 669, 744, 784, 839, 876, 924, 938, 955, 965, 980, 1006, 1027, 1046, 1060, 1072, 1073, 1118, 1157, 1176, 1251, 1257, 1263, 1300, 1311, 1336, 1361, 1372, 1377, 1410, 1432, 1465, 1468, 1479, 1486, 1505, 1692, 1722, 1820, 2301, 3015, 3062, 3065, 3074, 3116, 3127, 3136, 3139, 3161, 3185, 3190, 3232, 3235
Zero-point energy: 135.9 kcal/mol
Entropy at 298.15 K (vibrations below 60 cm^-1 counted as 60): 530.2 J/(mol K)
Rotational constants (GHz): 1.438, 0.325, 0.293

C=C[C@H](CC#N)OC/C=C/c1ccc(Cl)cc1, C14H14ClNO

Harmonic vibrations (cm^-1): 19, 21, 27, 58, 66, 85, 98, 126, 152, 184, 240, 260, 296, 313, 330, 344, 364, 387, 412, 414, 463, 475, 493, 568, 642, 647, 693, 721, 744, 815, 836, 839, 844, 864, 882, 938, 958, 964, 982, 995, 1001, 1029, 1033, 1044, 1068, 1103, 1121, 1125, 1141, 1176, 1198, 1230, 1259, 1274, 1302, 1310, 1320, 1325, 1334, 1356, 1362, 1372, 1403, 1437, 1465, 1468, 1499, 1531, 1614, 1644, 1693, 1704, 2301, 3017, 3034, 3074, 3103, 3126, 3136, 3139, 3156, 3161, 3179, 3193, 3213, 3214, 3236
Zero-point energy: 154.1 kcal/mol
Entropy at 298.15 K (vibrations below 60 cm^-1 counted as 60): 558.1 J/(mol K)
Rotational constants (GHz): 1.192, 0.132, 0.129